Electron affinities of radicals, computed (isolated molecules, 298.15 K, ±0.02 eV)

radical,anion,electron affinity (eV)
[C]#CCNC(=O)c1cccc(C=C)c1,[C-]#CCNC(=O)c1cccc(C=C)c1,3.430
C#CC[N]C(=O)c1cccc(C=C)c1,C#CC[N-]C(=O)c1cccc(C=C)c1,3.243
[O]C(=O)c1ccc(CCl)s1,O=C([O-])c1ccc(CCl)s1,3.936
O=C([CH]C1CC1)NCO,O=C([CH-]C1CC1)NCO,1.684
O=C(CC1CC1)[N]CO,O=C(CC1CC1)[N-]CO,3.047
[O]CNC(=O)CC1CC1,O=C(CC1CC1)NC[O-],2.613